## Calculated reaction enthalpies from bond strengths (gas phase, 298.15 K, bond dissociation enthalpies in kcal/mol, ±0.6 kcal/mol)

COC(=O)C1CCC(=O)C(CO)C1 + CCl (chloromethane) → C (methane) + COC(=O)C1CCC(=O)C(CO)C1Cl
Broken: H-C in COC(=O)C1CCC(=O)C(CO)C1 99.6, C-Cl in CCl (chloromethane) 83.6
Formed: H-C in C (methane) 104.7, C-Cl in COC(=O)C1CCC(=O)C(CO)C1Cl 83.4
ΔH = 183.2 - 188.1 = -4.9 kcal/mol